Enthalpies of isomers (calculated, isolated molecules, 298.15 K):

**C7H11NO3S (±0.01 eV)**

isomer	enthalpy above the lowest of these (eV)
CS/C=N/OC(=O)CCC(C)=O	0.000
CS/C=N\OC(=O)CCC(C)=O	0.029

**C13H8N4 (±0.03 eV)**

isomer	enthalpy above the lowest of these (eV)
C(#Cn1ccnc1)c1nccc2cccnc12	0.000
C(#Cn1ncnn1)c1ccc2ccccc2c1	0.909